Proton affinities, computed (gas phase, 298.15 K, ±0.02 eV)

O=C1CCCN1C(F)(F)F

ion formed	atom	proton affinity (eV)
[OH+]=C1CCCN1C(F)(F)F	O	8.747

O=C1CCCN1C1CC1

ion formed	atom	proton affinity (eV)
[OH+]=C1CCCN1C1CC1	O	9.522

O=C1CCCN1Cc1ccccc1

ion formed	atom	proton affinity (eV)
[OH+]=C1CCCN1Cc1ccccc1	O	9.578

O=C1CCCN1F

ion formed	atom	proton affinity (eV)
[OH+]=C1CCCN1F	O	8.856

O=CC1CC(=O)N(CO)C1

ion formed	atom	proton affinity (eV)
O=CC1CC(=[OH+])N(CO)C1	O	9.234

O=CC1CC(=O)N(Cc2ccccc2)C1

ion formed	atom	proton affinity (eV)
O=CC1CC(=[OH+])N(Cc2ccccc2)C1	O	9.493
O=C1CC(C=[OH+])CN1Cc1ccccc1	O	8.426